## Calculated conformers (gas phase, atoms numbered as in the SMILES, hydrogens last, ±0.1 kcal/mol)

### CSCC=C=O

| conformer | shape | relative energy (kcal/mol) |
| --- | --- | --- |
| 1 | C1-S2-C3-C4 66°; S2-C3-C4-C5 -112° | 0.00 |
| 2 | C1-S2-C3-C4 173°; S2-C3-C4-C5 108° | 1.20 |
| 3 | C1-S2-C3-C4 62°; S2-C3-C4-C5 103° | 1.27 |

### C[Si](C)(C)C(=C=O)C[C@H]1CO1

| conformer | shape | relative energy (kcal/mol) |
| --- | --- | --- |
| 1 | C1-Si2-C5-C6 -16°; Si2-C5-C8-C9 64°; C5-C8-C9-C10 -148° | 0.00 |
| 2 | C1-Si2-C5-C6 151°; Si2-C5-C8-C9 -71°; C5-C8-C9-C10 -26° | 0.10 |
| 3 | C1-Si2-C5-C6 -107°; Si2-C5-C8-C9 -75°; C5-C8-C9-C10 97° | 1.11 |
| 4 | C1-Si2-C5-C6 -2°; Si2-C5-C8-C9 -100°; C5-C8-C9-C10 -142° | 1.40 |

### C[Si](C)(C)CC(=C=O)[C@H]1CO1

| conformer | shape | relative energy (kcal/mol) |
| --- | --- | --- |
| 1 | C1-Si2-C5-C6 -73°; Si2-C5-C6-C7 -118°; C5-C6-C9-C10 -156° | 0.00 |
| 2 | C1-Si2-C5-C6 176°; Si2-C5-C6-C7 93°; C5-C6-C9-C10 -149° | 1.24 |
| 3 | C1-Si2-C5-C6 -176°; Si2-C5-C6-C7 112°; C5-C6-C9-C10 113° | 2.03 |
| 4 | C1-Si2-C5-C6 -62°; Si2-C5-C6-C7 104°; C5-C6-C9-C10 114° | 2.11 |

### C[Si](C)(C)CC(=C=O)c1ccc(N)cc1

| conformer | shape | relative energy (kcal/mol) |
| --- | --- | --- |
| 1 | C1-Si2-C5-C6 -180°; Si2-C5-C6-C7 103°; C5-C6-C9-C10 -21°; C11-C12-N13-H29 -155° | 0.00 |
| 2 | C1-Si2-C5-C6 -177°; Si2-C5-C6-C7 -100°; C5-C6-C9-C10 -163°; C11-C12-N13-H29 -29° | 0.00 |
| 3 | C1-Si2-C5-C6 60°; Si2-C5-C6-C7 1°; C5-C6-C9-C10 178°; C11-C12-N13-H29 -29° | 0.03 |

### Cc1ccc(C(=C=O)CC2CC2)cc1

| conformer | shape | relative energy (kcal/mol) |
| --- | --- | --- |
| 1 | C4-C5-C6-C7 177°; C5-C6-C9-C10 -175°; C6-C9-C10-C11 -149° | 0.00 |
| 2 | C4-C5-C6-C7 7°; C5-C6-C9-C10 176°; C6-C9-C10-C11 150° | 0.00 |
| 3 | C4-C5-C6-C7 10°; C5-C6-C9-C10 68°; C6-C9-C10-C11 86° | 0.60 |
| 4 | C4-C5-C6-C7 -3°; C5-C6-C9-C10 -73°; C6-C9-C10-C11 -157° | 0.60 |
| 5 | C4-C5-C6-C7 6°; C5-C6-C9-C10 -85°; C6-C9-C10-C11 -49° | 0.82 |

### Cc1ccc(C(=C=O)CCO)cc1

| conformer | shape | relative energy (kcal/mol) |
| --- | --- | --- |
| 1 | C4-C5-C6-C7 -168°; C5-C6-C9-C10 71°; C6-C9-C10-O11 63°; C9-C10-O11-H23 -60° | 0.00 |
| 2 | C4-C5-C6-C7 -4°; C5-C6-C9-C10 -84°; C6-C9-C10-O11 64°; C9-C10-O11-H23 -61° | 1.06 |
| 3 | C4-C5-C6-C7 -10°; C5-C6-C9-C10 -72°; C6-C9-C10-O11 174°; C9-C10-O11-H23 179° | 1.12 |
| 4 | C4-C5-C6-C7 170°; C5-C6-C9-C10 -71°; C6-C9-C10-O11 173°; C9-C10-O11-H23 67° | 1.34 |
| 5 | C4-C5-C6-C7 180°; C5-C6-C9-C10 -180°; C6-C9-C10-O11 179°; C9-C10-O11-H23 179° | 1.82 |